# Conformers (computed, isolated molecules, atoms numbered as in the SMILES, hydrogens last, machine-learned potential, ±0.4 kJ/mol)

## C=C(C)/C=C/C=C\C=C\CC(C)=O

conformer: shape | energy above the lowest (kJ/mol)
1: C1-C2-C4-C5 179°; C4-C5-C6-C7 179°; C6-C7-C8-C9 -179°; C8-C9-C10-C11 115°; C9-C10-C11-C12 -85° | 0.00
2: C1-C2-C4-C5 -179°; C4-C5-C6-C7 -179°; C6-C7-C8-C9 179°; C8-C9-C10-C11 128°; C9-C10-C11-C12 -166° | 0.86
3: C1-C2-C4-C5 180°; C4-C5-C6-C7 -180°; C6-C7-C8-C9 180°; C8-C9-C10-C11 22°; C9-C10-C11-C12 81° | 3.31
4: C1-C2-C4-C5 -180°; C4-C5-C6-C7 175°; C6-C7-C8-C9 -39°; C8-C9-C10-C11 116°; C9-C10-C11-C12 -82° | 13.13
5: C1-C2-C4-C5 180°; C4-C5-C6-C7 -40°; C6-C7-C8-C9 175°; C8-C9-C10-C11 -113°; C9-C10-C11-C12 83° | 13.50

## CNc1cc(C(=O)O)[nH]n1

1: C1-N2-C3-C4 167°; C4-C5-C6-O7 179°; C5-C6-O8-H16 180° | 0.00
2: C1-N2-C3-C4 -28°; C4-C5-C6-O7 180°; C5-C6-O8-H16 180° | 0.49
3: C1-N2-C3-C4 166°; C4-C5-C6-O7 -1°; C5-C6-O8-H16 -180° | 3.56
4: C1-N2-C3-C4 -26°; C4-C5-C6-O7 0°; C5-C6-O8-H16 -180° | 3.95
5: C1-N2-C3-C4 -27°; C4-C5-C6-O7 179°; C5-C6-O8-H16 -1° | 19.34

17
CNc1cc(C(=O)O)[nH]n1 conformer 1, 0.00 kJ/mol
C 3.012 0.276 -0.820
N 2.121 -0.241 0.204
C 0.769 -0.002 0.038
C -0.299 -0.596 0.745
C -1.421 0.034 0.246
C -2.849 -0.089 0.530
O -3.702 0.570 -0.013
O -3.110 -1.020 1.463
N -0.999 0.922 -0.675
N 0.336 0.916 -0.830
H 4.030 -0.005 -0.565
H 2.943 1.360 -0.840
H 2.770 -0.094 -1.820
H 2.312 -1.192 0.468
H -0.266 -1.353 1.507
H -4.069 -1.024 1.577
H -1.577 1.538 -1.217

17
CNc1cc(C(=O)O)[nH]n1 conformer 2, 0.49 kJ/mol
C 0.464 0.632 -2.769
N 1.422 0.432 -1.699
C 0.921 0.031 -0.475
C -0.358 0.280 0.065
C -0.301 -0.282 1.327
C -1.263 -0.397 2.420
O -1.024 -0.944 3.470
O -2.445 0.169 2.130
N 0.929 -0.809 1.469
N 1.696 -0.641 0.382
H 1.002 0.886 -3.678
H -0.186 1.471 -2.527
H -0.162 -0.245 -2.959
H 2.229 -0.110 -1.960
H -1.195 0.787 -0.376
H -3.004 0.038 2.906
H 1.276 -1.298 2.274

17
CNc1cc(C(=O)O)[nH]n1 conformer 3, 3.56 kJ/mol
C 0.488 -2.990 0.805
N -0.543 -1.967 0.806
C -0.191 -0.718 0.331
C -1.060 0.340 -0.014
C -0.214 1.372 -0.357
C -0.521 2.730 -0.801
O -1.626 3.176 -0.961
O 0.607 3.446 -1.019
N 1.048 0.914 -0.209
N 1.090 -0.366 0.202
H 0.905 -3.174 -0.189
H 1.301 -2.681 1.455
H 0.060 -3.910 1.194
H -1.428 -2.278 0.445
H -2.134 0.365 -0.007
H 0.320 4.323 -1.302
H 1.898 1.418 -0.378

17
CNc1cc(C(=O)O)[nH]n1 conformer 4, 3.95 kJ/mol
C -0.199 -0.757 2.844
N -1.081 0.029 2.002
C -0.736 0.144 0.669
C 0.547 0.055 0.094
C 0.331 0.304 -1.248
C 1.278 0.349 -2.359
O 2.464 0.171 -2.268
O 0.656 0.618 -3.531
N -0.993 0.513 -1.401
N -1.671 0.414 -0.247
H -0.037 -1.772 2.470
H 0.767 -0.262 2.924
H -0.625 -0.811 3.842
H -2.060 -0.181 2.113
H 1.493 -0.152 0.559
H 1.344 0.626 -4.207
H -1.479 0.710 -2.256

## CS(=O)(=O)[C@H]1C[C@@H](S(N)(=O)=O)CC[C@@]1(N)C(=O)Cc1cnncn1

1: C1-S2-C5-C6 -30°; C6-C7-S8-N9 -62°; C7-S8-N9-H32 -114°; C13-C14-N15-H38 -50°; C13-C14-C16-O17 99°; S2 on C5 equatorial; S8 on C7 equatorial; N15 on C14 equatorial; C16 on C14 axial; hydrogen bond N15-H···O4 2.09 Å | 0.00
2: C1-S2-C5-C6 -29°; C6-C7-S8-N9 -64°; C7-S8-N9-H32 -112°; C13-C14-N15-H38 56°; C13-C14-C16-O17 76°; S2 on C5 equatorial; S8 on C7 equatorial; N15 on C14 equatorial; C16 on C14 axial; hydrogen bond N15-H···O4 2.17 Å | 3.68
3: C1-S2-C5-C6 63°; C6-C7-S8-N9 65°; C7-S8-N9-H32 68°; C13-C14-N15-H38 -34°; C13-C14-C16-O17 56°; S2 on C5 equatorial; S8 on C7 equatorial; N15 on C14 equatorial; C16 on C14 axial; hydrogen bond N15-H···O3 2.03 Å | 9.65
4: C1-S2-C5-C6 -31°; C6-C7-S8-N9 -174°; C7-S8-N9-H32 116°; C13-C14-N15-H38 -43°; C13-C14-C16-O17 125°; S2 on C5 equatorial; S8 on C7 equatorial; N15 on C14 equatorial; C16 on C14 axial; hydrogen bond N15-H···O4 2.02 Å | 12.50
5: C1-S2-C5-C6 121°; C6-C7-S8-N9 64°; C7-S8-N9-H32 115°; C13-C14-N15-H38 167°; C13-C14-C16-O17 -60°; S2 on C5 equatorial; S8 on C7 equatorial; N15 on C14 equatorial; C16 on C14 axial; hydrogen bond N15-H···O3 2.18 Å | 14.74